Bonds broken and formed, computed (isolated molecules, 298.15 K, bond dissociation enthalpies in kJ/mol, machine-learned potential, ±1.6 kJ/mol)

CN + BrBr -> CBr + NBr; broken C-N in CN 352.4, Br-Br in BrBr 192.5; formed C-Br in CBr 293.5, N-Br in NBr 217.8; ΔH 544.9 - 511.3 = 33.6 kJ/mol